Computed heats of reaction (isolated molecules, 298.15 K, ±3 kJ/mol)

reaction: type; reaction enthalpy (kJ/mol)
- CC(=O)CC=CC=C=O + CO -> COC(C)(O)CC=CC=C=O: addition of methanol to the carbonyl group; -43
- CC(=O)CC=CC=C=O + O -> CC(=O)CC(O)CC=C=O: addition of water to the C=C bond; -41
- CC(=O)OC=CC=C=O + Br -> CC(=O)OCC(Br)C=C=O: addition of hydrogen bromide to the C=C bond; -51
- CC(=O)OC=CC=C=O + C=CC=C -> CC(=O)OC1CC=CCC1C=C=O: Diels-Alder reaction with 1,3-butadiene; -159